**Computed conformers (gas phase, atoms numbered as in the SMILES, hydrogens last, ±0.4 kJ/mol)**

CC(C)/C=C/[C@@H](C)C=O:

{"conformer": "1", "shape": "C1-C2-C4-C5 115°; C4-C5-C6-C7 128°; C5-C6-C8-O9 -119°", "relative_energy_kj_per_mol": 0.00}
{"conformer": "2", "shape": "C1-C2-C4-C5 0°; C4-C5-C6-C7 129°; C5-C6-C8-O9 -118°", "relative_energy_kj_per_mol": 1.05}
{"conformer": "3", "shape": "C1-C2-C4-C5 121°; C4-C5-C6-C7 -8°; C5-C6-C8-O9 107°", "relative_energy_kj_per_mol": 3.05}
{"conformer": "4", "shape": "C1-C2-C4-C5 -119°; C4-C5-C6-C7 126°; C5-C6-C8-O9 125°", "relative_energy_kj_per_mol": 3.77}
{"conformer": "5", "shape": "C1-C2-C4-C5 123°; C4-C5-C6-C7 -2°; C5-C6-C8-O9 -130°", "relative_energy_kj_per_mol": 4.18}

CC(C)/C=C/[C@@H](C=O)B(O)O:

{"conformer": "1", "shape": "C1-C2-C4-C5 119°; C4-C5-C6-C7 114°; C5-C6-C7-O8 96°; C5-C6-B9-O10 81°; C6-B9-O10-H23 -178°; hydrogen bond O11-H···O8 1.92 Å", "relative_energy_kj_per_mol": 0.00}
{"conformer": "2", "shape": "C1-C2-C4-C5 118°; C4-C5-C6-C7 138°; C5-C6-C7-O8 -179°; C5-C6-B9-O10 -162°; C6-B9-O10-H23 3°; hydrogen bond O10-H···O8 2.01 Å", "relative_energy_kj_per_mol": 2.80}
{"conformer": "3", "shape": "C1-C2-C4-C5 119°; C4-C5-C6-C7 126°; C5-C6-C7-O8 -135°; C5-C6-B9-O10 102°; C6-B9-O10-H23 3°", "relative_energy_kj_per_mol": 13.27}
{"conformer": "4", "shape": "C1-C2-C4-C5 -1°; C4-C5-C6-C7 126°; C5-C6-C7-O8 -136°; C5-C6-B9-O10 110°; C6-B9-O10-H23 -178°", "relative_energy_kj_per_mol": 22.06}